**Tautomers (calculated, isolated molecules, 298.15 K, machine-learned potential, ±0.02 eV)**

tautomer A: tautomer B | ΔH (A to B) (eV) | ΔG (A to B) (eV)
Cc1cnc(S(C)(=O)=O)cn1: C=C1C=NC(S(C)(=O)=O)=CN1 | 0.748 | 0.774